Electron affinities of radicals (calculated, isolated molecules, 298.15 K, machine-learned potential, ±0.5 kcal/mol)

radical: anion; electron affinity (kcal/mol)
- COC1=C(Br)[N]N=C1: COc1cn[n-]c1Br; 66.0